Relaxed molecules: calculated positions (Å); atoms in the order of the SMILES, hydrogens last

## F/N=C\C=C\C1CCC1

atom x y z
F1 3.463 -0.379 -2.913
N2 3.256 1.004 -2.697
C3 2.286 1.161 -1.878
C4 1.475 0.152 -1.228
C5 0.484 0.498 -0.392
C6 -0.397 -0.455 0.320
C7 -1.932 -0.266 0.210
C8 -2.048 -0.672 1.694
C9 -0.559 -0.301 1.856
H10 2.089 2.209 -1.682
H11 1.692 -0.885 -1.436
H12 0.297 1.554 -0.208
H13 -0.126 -1.482 0.072
H14 -2.175 0.788 0.072
H15 -2.458 -0.854 -0.538
H16 -2.773 -0.147 2.310
H17 -2.201 -1.745 1.800
H18 -0.442 0.743 2.148
H19 0.070 -0.922 2.489

Double bonds: N2=C3, C4=C5

Angles: F1–N2–C3 109°, N2–C3–C4 129°, C3–C4–C5 121°, C4–C5–C6 125°, C5–C6–C7 118°, C5–C6–C9 118°, C7–C6–C9 87°, C6–C7–C8 89°, C7–C8–C9 88°, C6–C9–C8 88°

## CC#C/C=C\C=N

atom x y z
C1 2.396 1.109 -1.452
C2 1.259 0.257 -1.120
C3 0.312 -0.438 -0.832
C4 -0.791 -1.284 -0.525
C5 -1.597 -1.128 0.543
C6 -1.436 -0.064 1.523
N7 -2.238 0.021 2.515
H8 3.187 0.995 -0.713
H9 2.097 2.155 -1.470
H10 2.801 0.850 -2.427
H11 -0.977 -2.102 -1.209
H12 -2.416 -1.815 0.711
H13 -0.611 0.630 1.354
H14 -1.987 0.815 3.101

Double bonds: C4=C5, C6=N7
Triple bond: C2#C3

Angles: C1–C2–C3 179°, C2–C3–C4 178°, C3–C4–C5 124°, C4–C5–C6 124°, C5–C6–N7 120°

## C=CC/C=N/C(=O)CCc1ccccc1

atom x y z
C1 -1.186 -1.726 3.212
C2 -0.206 -1.731 2.311
C3 1.095 -1.000 2.477
C4 1.230 0.068 1.438
N5 2.175 0.067 0.588
C6 2.201 1.133 -0.337
O7 2.253 2.293 0.001
C8 2.192 0.703 -1.786
C9 0.935 1.247 -2.478
C10 -0.318 0.751 -1.806
C11 -0.741 -0.568 -1.979
C12 -1.857 -1.052 -1.306
C13 -2.565 -0.223 -0.442
C14 -2.155 1.094 -0.266
C15 -1.039 1.575 -0.944
H16 -1.083 -1.195 4.149
H17 -2.112 -2.254 3.037
H18 -0.341 -2.263 1.375
H19 1.945 -1.676 2.385
H20 1.123 -0.534 3.464
H21 0.454 0.837 1.417
H22 3.084 1.110 -2.263
H23 2.227 -0.383 -1.847
H24 0.962 2.335 -2.452
H25 0.949 0.938 -3.524
H26 -0.195 -1.219 -2.650
H27 -2.175 -2.074 -1.458
H28 -3.430 -0.598 0.085
H29 -2.702 1.746 0.401
H30 -0.716 2.599 -0.797

Double bonds: C1=C2, C4=N5, C6=O7
Aromatic bonds: C10:C11, C10:C15, C11:C12, C12:C13, C13:C14, C14:C15

Angles: C1–C2–C3 124°, C2–C3–C4 110°, C3–C4–N5 122°, C4–N5–C6 117°, N5–C6–O7 123°, N5–C6–C8 114°, O7–C6–C8 123°, C6–C8–C9 110°, C8–C9–C10 111°, C9–C10–C11 121°, C9–C10–C15 121°, C11–C10–C15 119°, C10–C11–C12 121°, C11–C12–C13 120°, C12–C13–C14 120°, C13–C14–C15 120°, C10–C15–C14 121°

## C[S@@](=O)[C@H](c1ccccc1)C1CC1

atom x y z
C1 -2.828 -0.241 0.009
S2 -1.880 0.814 -1.090
O3 -1.794 2.140 -0.431
C4 -0.241 -0.005 -0.886
C5 0.131 -0.228 0.547
C6 0.223 -1.525 1.052
C7 0.560 -1.750 2.382
C8 0.800 -0.673 3.227
C9 0.703 0.625 2.735
C10 0.375 0.850 1.403
C11 0.739 0.844 -1.652
C12 1.940 0.182 -2.259
C13 0.828 0.686 -3.141
H14 -2.442 -0.139 1.022
H15 -2.763 -1.274 -0.331
H16 -3.857 0.106 -0.044
H17 -0.360 -0.967 -1.396
H18 0.034 -2.366 0.396
H19 0.637 -2.761 2.755
H20 1.065 -0.843 4.261
H21 0.883 1.465 3.390
H22 0.280 1.859 1.030
H23 0.871 1.842 -1.260
H24 2.033 -0.886 -2.129
H25 2.872 0.725 -2.256
H26 1.008 1.569 -3.734
H27 0.182 -0.047 -3.603

Double bond: S2=O3
Aromatic bonds: C5:C6, C5:C10, C6:C7, C7:C8, C8:C9, C9:C10

Angles: C1–S2–O3 107°, C1–S2–C4 98°, O3–S2–C4 107°, S2–C4–C5 113°, S2–C4–C11 106°, C5–C4–C11 114°, C4–C5–C6 120°, C4–C5–C10 121°, C6–C5–C10 119°, C5–C6–C7 121°, C6–C7–C8 120°, C7–C8–C9 120°, C8–C9–C10 120°, C5–C10–C9 120°, C4–C11–C12 119°, C4–C11–C13 119°, C12–C11–C13 60°, C11–C12–C13 60°, C11–C13–C12 60°

## CC(=O)CCSCC(=O)O

atom x y z
C1 1.674 -0.098 2.768
C2 0.675 0.138 1.669
O3 0.709 1.132 0.975
C4 -0.388 -0.925 1.488
C5 -1.107 -0.846 0.154
S6 -0.047 -1.348 -1.232
C7 0.280 0.226 -2.030
C8 -0.912 0.828 -2.729
O9 -2.068 0.579 -2.521
O10 -0.513 1.753 -3.627
H11 2.344 -0.901 2.461
H12 1.175 -0.424 3.680
H13 2.249 0.804 2.952
H14 0.066 -1.906 1.632
H15 -1.100 -0.797 2.312
H16 -1.968 -1.512 0.149
H17 -1.469 0.159 -0.042
H18 0.643 0.950 -1.300
H19 1.073 0.058 -2.757
H20 -1.319 2.132 -4.001

Double bonds: C2=O3, C8=O9

Angles: C1–C2–O3 122°, C1–C2–C4 116°, O3–C2–C4 122°, C2–C4–C5 114°, C4–C5–S6 112°, C5–S6–C7 102°, S6–C7–C8 114°, C7–C8–O9 127°, C7–C8–O10 110°, O9–C8–O10 123°

## C=CC[C@@](N)(O)C#N

atom x y z
C1 -0.590 0.750 -2.278
C2 -1.008 0.281 -1.102
C3 -0.272 -0.754 -0.312
C4 0.417 -0.155 0.922
N5 1.099 -1.185 1.642
O6 1.321 0.866 0.541
C7 -0.617 0.426 1.824
N8 -1.442 0.903 2.478
H9 -1.143 1.513 -2.806
H10 0.307 0.367 -2.748
H11 -1.912 0.680 -0.657
H12 -0.944 -1.540 0.030
H13 0.515 -1.206 -0.919
H14 1.822 -1.574 1.047
H15 1.553 -0.796 2.458
H16 0.891 1.422 -0.120

Double bond: C1=C2
Triple bond: C7#N8

Angles: C1–C2–C3 124°, C2–C3–C4 112°, C3–C4–N5 110°, C3–C4–O6 111°, C3–C4–C7 109°, N5–C4–O6 111°, N5–C4–C7 108°, O6–C4–C7 109°, C4–C7–N8 177°